**Isomers (computed, isolated molecules, 298.15 K)**

C16H18F3N3O (±0.014 eV)

| isomer | enthalpy above the lowest of these (eV) |
| --- | --- |
| CC(=O)N[C@H]1CC[C@](F)(C#Cc2cccnc2)C[C@]1(N)C(F)F | 0.000 |
| CC(=O)N[C@H]1CC[C@@](F)(C#Cc2cccnc2)C[C@]1(N)C(F)F | 0.071 |
| CC(=O)N[C@H]1CC[C@](F)(C#Cc2cccnc2)C[C@@]1(N)C(F)F | 0.111 |
| CC(=O)N[C@H]1CC[C@@](F)(C#Cc2cccnc2)C[C@@]1(N)C(F)F | 0.145 |

C16H18 (±0.011 eV)

| isomer | enthalpy above the lowest of these (eV) |
| --- | --- |
| CC#C[C@H]1C=CCC[C@H]1Cc1ccccc1 | 0.000 |
| CC#C[C@H]1C=CCC[C@@H]1Cc1ccccc1 | 0.003 |

C4H4N4O2 (±0.02 eV)

| isomer | enthalpy above the lowest of these (eV) |
| --- | --- |
| NC(=O)n1cnc(C=O)n1 | 0.000 |
| Nc1cnnc(C(=O)O)n1 | 0.413 |
| NC(=O)n1nncc1C=O | 0.789 |
| O=Cc1nncn1/C=N\O | 2.746 |
| O=C/C(=N/O)c1c[nH]nn1 | 2.800 |
| Cc1ncnnc1[N+](=O)[O-] | 4.206 |

C6H10N2O3 (±0.009 eV)

| isomer | enthalpy above the lowest of these (eV) |
| --- | --- |
| CC(=O)N[C@H]1N[C@H]1OC(C)=O | 0.000 |
| CC(=O)N[C@H]1N[C@@H]1OC(C)=O | 0.081 |

C6H10N2O (±0.008 eV)

| isomer | enthalpy above the lowest of these (eV) |
| --- | --- |
| C=CC[C@H]1N[C@@H]1C(N)=O | 0.000 |
| C=CC[C@H]1N[C@H]1C(N)=O | 0.017 |

C8H17OP (±0.009 eV)

| isomer | enthalpy above the lowest of these (eV) |
| --- | --- |
| CC(C)C/C(O)=C/P(C)C | 0.000 |
| CC(C)C/C(O)=C\P(C)C | 0.098 |